## Tautomers, calculated (isolated molecules, 298.15 K, ±0.4 to 0.8 kcal/mol)

tautomer A: tautomer B | ΔH (A to B) (kcal/mol) | ΔG (A to B) (kcal/mol)
- C1=CNC(=CCc2cc3ccccc3cn2)N=C1: c1cnc(CCc2cc3ccccc3cn2)nc1 | -18.8 | -18.9
- C1=CNC(=CC=C2C=c3ccccc3=CN2)N=C1: c1cnc(CCc2cc3ccccc3cn2)nc1 | -45.6 | -45.2
- C(Cc1ncccn1)=C1C=c2ccccc2=CN1: c1cnc(CCc2cc3ccccc3cn2)nc1 | -27.1 | -27.0
- CSCNC(O)C=S: CSCNC(=O)CS | -30.1 | -30.4
- CSCNC(O)=CS: CSCNC(=O)CS | -21.7 | -22.1
- CSCN=C(O)CS: CSCNC(=O)CS | -12.9 | -13.4